**Conformers, computed (isolated molecules, atoms numbered as in the SMILES, hydrogens last, machine-learned potential, ±0.1 kcal/mol)**

**C=C[C@H](O)C(=O)OCCO**

conformer: shape, ΔE (kcal/mol)
1: C1-C2-C3-O4 4°; C2-C3-O4-H15 -113°; C2-C3-C5-O6 116°; C3-C5-O7-C8 174°; C5-O7-C8-C9 73°; hydrogen bond O4-H···O6 2.06 Å; hydrogen bond O10-H···O6 1.95 Å, 0.00
2: C1-C2-C3-O4 -133°; C2-C3-O4-H15 -112°; C2-C3-C5-O6 109°; C3-C5-O7-C8 171°; C5-O7-C8-C9 -85°; hydrogen bond O4-H···O6 2.06 Å, 0.51
3: C1-C2-C3-O4 2°; C2-C3-O4-H15 -112°; C2-C3-C5-O6 114°; C3-C5-O7-C8 176°; C5-O7-C8-C9 -81°; hydrogen bond O4-H···O6 2.06 Å, 0.88
4: C1-C2-C3-O4 2°; C2-C3-O4-H15 -113°; C2-C3-C5-O6 116°; C3-C5-O7-C8 177°; C5-O7-C8-C9 -175°; hydrogen bond O4-H···O6 2.06 Å, 1.26
5: C1-C2-C3-O4 -124°; C2-C3-O4-H15 -118°; C2-C3-C5-O6 116°; C3-C5-O7-C8 180°; C5-O7-C8-C9 91°; hydrogen bond O4-H···O6 2.04 Å, 1.39

**C=C[C@H](O)C(=O)OCN**

1: C1-C2-C3-O4 5°; C2-C3-O4-H14 -115°; C2-C3-C5-O6 117°; C3-C5-O7-C8 178°; C5-O7-C8-N9 73°; hydrogen bond O4-H···O6 2.04 Å, 0.00
2: C1-C2-C3-O4 5°; C2-C3-O4-H14 -120°; C2-C3-C5-O6 121°; C3-C5-O7-C8 -178°; C5-O7-C8-N9 71°; hydrogen bond O4-H···O6 2.03 Å, 2.85

**C=C[C@H](O)C(=O)OCOC(C)=O**

1: C1-C2-C3-O4 4°; C2-C3-O4-H17 -120°; C2-C3-C5-O6 121°; C3-C5-O7-C8 -178°; C5-O7-C8-O9 180°; hydrogen bond O4-H···O6 2.05 Å, 0.00
2: C1-C2-C3-O4 -136°; C2-C3-O4-H17 -107°; C2-C3-C5-O6 106°; C3-C5-O7-C8 171°; C5-O7-C8-O9 -81°; hydrogen bond O4-H···O6 2.09 Å, 0.07
3: C1-C2-C3-O4 4°; C2-C3-O4-H17 -115°; C2-C3-C5-O6 117°; C3-C5-O7-C8 179°; C5-O7-C8-O9 81°; hydrogen bond O4-H···O6 2.07 Å, 0.30
4: C1-C2-C3-O4 -124°; C2-C3-O4-H17 -126°; C2-C3-C5-O6 122°; C3-C5-O7-C8 -176°; C5-O7-C8-O9 178°; hydrogen bond O4-H···O6 2.04 Å, 0.98
5: C1-C2-C3-O4 -126°; C2-C3-O4-H17 -115°; C2-C3-C5-O6 113°; C3-C5-O7-C8 -179°; C5-O7-C8-O9 80°; hydrogen bond O4-H···O6 2.06 Å, 1.25

**C=CCOC(=O)[C@H](O)C(N)=O**

1: C1-C2-C3-O4 -7°; C2-C3-O4-C5 156°; C3-O4-C5-O6 4°; O4-C5-C7-O8 -173°; C5-C7-O8-H18 -3°; hydrogen bond O8-H···O6 1.99 Å, 0.00
2: C1-C2-C3-O4 125°; C2-C3-O4-C5 178°; C3-O4-C5-O6 1°; O4-C5-C7-O8 9°; C5-C7-O8-H18 -123°; hydrogen bond O8-H···O11 1.95 Å; hydrogen bond N10-H···O6 2.14 Å, 0.14
3: C1-C2-C3-O4 -120°; C2-C3-O4-C5 83°; C3-O4-C5-O6 9°; O4-C5-C7-O8 -164°; C5-C7-O8-H18 -9°; hydrogen bond O8-H···O6 2.01 Å, 0.38
4: C1-C2-C3-O4 127°; C2-C3-O4-C5 -180°; C3-O4-C5-O6 5°; O4-C5-C7-O8 -164°; C5-C7-O8-H18 -10°; hydrogen bond O8-H···O6 2.02 Å, 0.55
5: C1-C2-C3-O4 -127°; C2-C3-O4-C5 -178°; C3-O4-C5-O6 2°; O4-C5-C7-O8 -169°; C5-C7-O8-H18 -6°; hydrogen bond O8-H···O6 1.99 Å, 0.88

**C=CCOC(=O)[C@H](O)C1CC1**

1: C1-C2-C3-O4 -116°; C2-C3-O4-C5 -81°; C3-O4-C5-O6 0°; O4-C5-C7-O8 -176°; C5-C7-O8-H18 -3°; hydrogen bond O8-H···O6 2.03 Å, 0.00
2: C1-C2-C3-O4 -123°; C2-C3-O4-C5 -177°; C3-O4-C5-O6 1°; O4-C5-C7-O8 -173°; C5-C7-O8-H18 -6°; hydrogen bond O8-H···O6 2.04 Å, 0.08
3: C1-C2-C3-O4 1°; C2-C3-O4-C5 -180°; C3-O4-C5-O6 1°; O4-C5-C7-O8 -174°; C5-C7-O8-H18 -6°; hydrogen bond O8-H···O6 2.04 Å, 0.14
4: C1-C2-C3-O4 -2°; C2-C3-O4-C5 178°; C3-O4-C5-O6 1°; O4-C5-C7-O8 -169°; C5-C7-O8-H18 -10°; hydrogen bond O8-H···O6 2.06 Å, 0.96

**C=CCOC(=O)[C@H](O)CO**

1: C1-C2-C3-O4 -124°; C2-C3-O4-C5 -177°; C3-O4-C5-O6 1°; O4-C5-C7-O8 178°; C5-C7-O8-H17 7°; hydrogen bond O8-H···O6 2.03 Å, 0.00
2: C1-C2-C3-O4 -118°; C2-C3-O4-C5 84°; C3-O4-C5-O6 5°; O4-C5-C7-O8 178°; C5-C7-O8-H17 9°; hydrogen bond O8-H···O6 2.03 Å, 0.09
3: C1-C2-C3-O4 -1°; C2-C3-O4-C5 -179°; C3-O4-C5-O6 1°; O4-C5-C7-O8 178°; C5-C7-O8-H17 7°; hydrogen bond O8-H···O6 2.03 Å, 0.13
4: C1-C2-C3-O4 118°; C2-C3-O4-C5 -85°; C3-O4-C5-O6 -4°; O4-C5-C7-O8 -177°; C5-C7-O8-H17 -5°; hydrogen bond O8-H···O6 2.05 Å, 0.89
5: C1-C2-C3-O4 0°; C2-C3-O4-C5 177°; C3-O4-C5-O6 0°; O4-C5-C7-O8 -176°; C5-C7-O8-H17 -7°; hydrogen bond O8-H···O6 2.07 Å, 0.93